Computed positions (Å), a relaxed molecule. Atoms in no particular order

atom  x (Å)   y (Å)   z (Å)
Si1   0.374   -0.544  -1.234
H2    1.081   0.653   2.960
H3    1.103   0.553   -1.898
H4    0.637   -1.800  -1.959
C5    0.880   -0.676  0.551
C6    -2.602  0.054   -1.381
H7    1.935   -0.960  0.588
H8    -0.769  1.285   1.568
H9    1.458   1.970   0.992
Si10  0.648   0.876   1.566
C11   -1.414  -0.187  -1.338
H12   -3.643  0.268   -1.425
H13   0.312   -1.489  1.012

Bonds of each atom but hydrogen, with their lengths:
Si1: H3 1.475, H4 1.474, C5 1.860, C11 1.826
C5: Si1 1.860, H7 1.093, Si10 1.869, H13 1.094
C6: C11 1.213, H12 1.064
Si10: H2 1.477, C5 1.869, H8 1.475, H9 1.477
C11: Si1 1.826, C6 1.213

Triple bond: C6#C11

SMILES: C#C[SiH2]C[SiH3]

Atoms in the order of the SMILES: C6, C11, Si1, C5, Si10